A distorted molecule, computed positions (bohr), displacements from the relaxed shape (bohr), forces (hartree/bohr, ±0.00018) and work on the way back, half of force times distance (hartree). Atoms in the order of the SMILES, hydrogens last

# CCc1cccc(Cc2ccc(N)cc2)c1

Positions:
C1 4.499 -4.982 1.384
C2 2.580 -4.996 3.452
C3 0.007 -4.224 2.504
C4 -1.921 -6.157 1.812
C5 -4.071 -5.200 0.954
C6 -4.592 -2.831 0.763
C7 -2.975 -1.029 1.462
C8 -3.463 1.843 1.237
C9 -1.708 3.175 -0.406
C10 -0.540 5.391 0.325
C11 1.102 6.696 -1.206
C12 1.760 5.924 -3.446
N13 3.694 7.119 -4.924
C14 0.584 3.504 -4.307
C15 -1.016 2.257 -2.728
C16 -0.560 -1.722 2.285
H17 6.265 -5.548 2.108
H18 4.001 -6.154 -0.151
H19 4.744 -2.964 0.742
H20 2.473 -6.982 4.118
H21 3.182 -3.922 4.994
H22 -1.438 -8.220 1.943
H23 -5.570 -6.774 0.335
H24 -6.386 -2.176 0.105
H25 -5.468 2.165 0.623
H26 -3.648 2.784 3.049
H27 -0.898 6.186 2.269
H28 2.080 8.519 -0.340
H29 3.357 6.728 -6.933
H30 3.805 8.918 -4.564
H31 1.072 2.957 -6.242
H32 -1.891 0.569 -3.558
H33 0.792 -0.380 2.967

Displacements:
C1 -0.021 -0.013 0.039
C2 0.029 0.133 0.000
C3 0.031 0.102 -0.051
C4 -0.099 -0.049 -0.007
C5 0.087 0.141 0.049
C6 0.133 -0.051 0.053
C7 -0.017 -0.062 0.030
C8 0.064 0.025 0.026
C9 -0.060 -0.043 0.012
C10 -0.075 -0.018 -0.098
C11 -0.145 -0.015 -0.118
C12 -0.056 0.083 0.060
N13 0.069 0.049 0.073
C14 -0.060 -0.132 0.057
C15 0.040 -0.095 0.110
C16 0.061 0.050 -0.061
H17 -0.111 0.007 0.090
H18 0.010 0.024 0.084
H19 0.076 0.077 0.103
H20 0.016 0.080 -0.048
H21 0.045 0.011 -0.034
H22 -0.052 -0.117 -0.028
H23 -0.028 -0.040 -0.006
H24 0.160 0.008 0.109
H25 -0.039 0.117 0.179
H26 -0.106 0.111 -0.041
H27 -0.018 0.067 -0.029
H28 -0.079 0.118 0.040
H29 -0.051 -0.045 -0.069
H30 0.008 -0.008 0.062
H31 -0.009 0.034 -0.012
H32 0.033 -0.067 -0.024
H33 0.020 -0.011 0.080

Forces:
C1 0.0048 0.0510 -0.0023
C2 -0.0253 -0.0467 -0.0158
C3 -0.0129 -0.0535 0.0025
C4 0.0961 0.0132 0.0294
C5 -0.0627 -0.1610 -0.0268
C6 -0.0585 0.0938 -0.0183
C7 0.0441 0.0665 0.0112
C8 -0.0530 -0.0231 0.0099
C9 0.0191 0.0206 0.0117
C10 -0.0203 0.0042 0.0442
C11 0.0219 0.0814 0.0837
C12 0.0133 -0.0655 -0.0922
N13 -0.0312 -0.0619 -0.0499
C14 0.0398 0.0614 -0.0033
C15 -0.0112 -0.0253 -0.0437
C16 -0.0143 -0.0062 0.0056
H17 0.0239 -0.0093 0.0070
H18 -0.0072 -0.0109 -0.0181
H19 -0.0020 -0.0214 -0.0012
H20 -0.0029 0.0095 0.0016
H21 0.0076 0.0215 0.0237
H22 -0.0083 0.0262 -0.0010
H23 0.0289 0.0409 0.0127
H24 -0.0109 -0.0020 -0.0053
H25 0.0136 -0.0086 -0.0072
H26 0.0137 -0.0033 0.0101
H27 0.0016 -0.0110 -0.0237
H28 -0.0226 -0.0389 -0.0203
H29 0.0118 0.0170 0.0555
H30 0.0015 0.0352 0.0017
H31 -0.0053 -0.0069 0.0097
H32 0.0022 0.0032 0.0113
H33 0.0047 0.0100 -0.0023

Work:
C1 0.0004
C2 0.0035
C3 0.0030
C4 0.0052
C5 0.0147
C6 0.0068
C7 0.0023
C8 0.0019
C9 0.0009
C10 0.0014
C11 0.0071
C12 0.0059
N13 0.0044
C14 0.0053
C15 0.0014
C16 0.0008
H17 0.0010
H18 0.0009
H19 0.0010
H20 -0.0003
H21 0.0001
H22 0.0013
H23 0.0013
H24 0.0012
H25 0.0014
H26 0.0011
H27 0.0000
H28 0.0018
H29 0.0026
H30 0.0001
H31 0.0002
H32 0.0002
H33 0.0001

Sum of the work: 0.0790 hartree. Energy above the relaxed shape: 0.0799 hartree